## Conformers, calculated (gas phase, atoms numbered as in the SMILES, hydrogens last, from a machine-learned potential, ±0.1 kcal/mol)

### CS/C=C(/C)CC(C)=O

| conformer | shape | ΔE (kcal/mol) |
| --- | --- | --- |
| 1 | C1-S2-C3-C4 -151°; C3-C4-C6-C7 -101°; C4-C6-C7-C8 85° | 0.00 |
| 2 | C1-S2-C3-C4 144°; C3-C4-C6-C7 98°; C4-C6-C7-C8 -171° | 1.10 |

### CS/C=C(\C)CC(C)=O

| conformer | shape | ΔE (kcal/mol) |
| --- | --- | --- |
| 1 | C1-S2-C3-C4 -153°; C3-C4-C6-C7 110°; C4-C6-C7-C8 -77° | 0.00 |
| 2 | C1-S2-C3-C4 -152°; C3-C4-C6-C7 -107°; C4-C6-C7-C8 85° | 0.18 |
| 3 | C1-S2-C3-C4 -146°; C3-C4-C6-C7 -112°; C4-C6-C7-C8 -170° | 0.72 |
| 4 | C1-S2-C3-C4 -175°; C3-C4-C6-C7 -66°; C4-C6-C7-C8 -73° | 1.53 |
| 5 | C1-S2-C3-C4 -178°; C3-C4-C6-C7 -74°; C4-C6-C7-C8 -64° | 1.55 |

### COc1ccc(COC(=O)CC=O)cc1

| conformer | shape | ΔE (kcal/mol) |
| --- | --- | --- |
| 1 | C1-O2-C3-C4 -179°; C5-C6-C7-O8 -79°; C6-C7-O8-C9 -83°; C7-O8-C9-O10 -4°; O8-C9-C11-C12 167° | 0.00 |
| 2 | C1-O2-C3-C4 0°; C5-C6-C7-O8 97°; C6-C7-O8-C9 -84°; C7-O8-C9-O10 -4°; O8-C9-C11-C12 177° | 0.12 |
| 3 | C1-O2-C3-C4 1°; C5-C6-C7-O8 -81°; C6-C7-O8-C9 -83°; C7-O8-C9-O10 -4°; O8-C9-C11-C12 166° | 0.14 |
| 4 | C1-O2-C3-C4 0°; C5-C6-C7-O8 97°; C6-C7-O8-C9 -84°; C7-O8-C9-O10 -5°; O8-C9-C11-C12 -65° | 0.23 |
| 5 | C1-O2-C3-C4 180°; C5-C6-C7-O8 92°; C6-C7-O8-C9 -86°; C7-O8-C9-O10 -5°; O8-C9-C11-C12 -66° | 0.42 |

### C=C[C@H](N/C=C/[C@H]1CO1)c1ccncc1

| conformer | shape | ΔE (kcal/mol) |
| --- | --- | --- |
| 1 | C1-C2-C3-N4 -119°; C2-C3-N4-C5 164°; C3-N4-C5-C6 14°; C5-C6-C7-C8 -69°; C2-C3-C10-C11 -82° | 0.00 |
| 2 | C1-C2-C3-N4 -133°; C2-C3-N4-C5 79°; C3-N4-C5-C6 -15°; C5-C6-C7-C8 -74°; C2-C3-C10-C11 -105° | 1.76 |
| 3 | C1-C2-C3-N4 -120°; C2-C3-N4-C5 -60°; C3-N4-C5-C6 -19°; C5-C6-C7-C8 -73°; C2-C3-C10-C11 -27° | 2.51 |

### C=C[C@H](N/C=C/[C@@H]1CO1)c1ccncc1

| conformer | shape | ΔE (kcal/mol) |
| --- | --- | --- |
| 1 | C1-C2-C3-N4 -120°; C2-C3-N4-C5 163°; C3-N4-C5-C6 16°; C5-C6-C7-C8 73°; C2-C3-C10-C11 -81° | 0.00 |
| 2 | C1-C2-C3-N4 -135°; C2-C3-N4-C5 78°; C3-N4-C5-C6 -14°; C5-C6-C7-C8 -160°; C2-C3-C10-C11 -106° | 0.87 |
| 3 | C1-C2-C3-N4 -13°; C2-C3-N4-C5 172°; C3-N4-C5-C6 -8°; C5-C6-C7-C8 70°; C2-C3-C10-C11 -78° | 1.18 |
| 4 | C1-C2-C3-N4 -133°; C2-C3-N4-C5 79°; C3-N4-C5-C6 -14°; C5-C6-C7-C8 69°; C2-C3-C10-C11 76° | 1.40 |
| 5 | C1-C2-C3-N4 12°; C2-C3-N4-C5 180°; C3-N4-C5-C6 -141°; C5-C6-C7-C8 -34°; C2-C3-C10-C11 68° | 2.87 |

### NCc1cc(N)[nH]n1

| conformer | shape | ΔE (kcal/mol) |
| --- | --- | --- |
| 1 | H9-N1-C2-C3 178°; N1-C2-C3-C4 -47°; C4-C5-N6-H14 -5° | 0.00 |
| 2 | H9-N1-C2-C3 65°; N1-C2-C3-C4 44°; C4-C5-N6-H14 -5° | 0.00 |
| 3 | H9-N1-C2-C3 -52°; N1-C2-C3-C4 -160°; C4-C5-N6-H14 -117° | 0.01 |